Reaction enthalpies from bond strengths (calculated, isolated molecules, 298.15 K, bond dissociation enthalpies in kJ/mol, machine-learned potential, ±2 kJ/mol)

CSCCC(C)C(=O)O + methane (C) -> CCCC(C)C(=O)O + methanethiol (CS)
Broken: C-S in CSCCC(C)C(=O)O 308.6, C-H in methane (C) 438.0
Formed: C-C in CCCC(C)C(=O)O 375.4, S-H in methanethiol (CS) 360.3
ΔH = 746.6 - 735.7 = 10.9 kJ/mol

C=CC=C(C=O)CO + ammonia (N) -> C=CC=C(CO)C(N)=O + hydrogen ([H][H])
Broken: C-H in C=CC=C(C=O)CO 383.6, N-H in ammonia (N) 448.6
Formed: C-N in C=CC=C(CO)C(N)=O 411.4, H-H in hydrogen ([H][H]) 435.4
ΔH = 832.2 - 846.8 = -14.6 kJ/mol

CCC1CC(SC)CO1 + chloromethane (CCl) -> CCCC1CC(SC)CO1 + hydrogen chloride (Cl)
Broken: C-H in CCC1CC(SC)CO1 427.5, C-Cl in chloromethane (CCl) 349.7
Formed: C-C in CCCC1CC(SC)CO1 374.8, H-Cl in hydrogen chloride (Cl) 431.1
ΔH = 777.2 - 805.9 = -28.7 kJ/mol

Cc1ccncc1Br + chlorine (ClCl) -> hydrogen chloride (Cl) + ClCc1ccncc1Br
Broken: H-C in Cc1ccncc1Br 382.3, Cl-Cl in chlorine (ClCl) 242.0
Formed: H-Cl in hydrogen chloride (Cl) 431.1, C-Cl in ClCc1ccncc1Br 297.3
ΔH = 624.3 - 728.4 = -104.1 kJ/mol